**Geometry of C=CCOc1cccc(S)c1, C9H10OS, computed (gas phase, Å, at the energy minimum)**

21
C9H10OS
C -0.3808 1.8319 -1.9602
C -0.6664 -2.6346 2.5794
H -2.1621 -0.2757 1.0074
C -1.5301 -1.1368 0.7648
H -1.8737 -1.5381 -0.1948
C -0.8167 0.8442 -1.0772
H -0.8458 -3.3903 3.3292
H -1.0991 2.3071 -2.6133
H 0.3397 -2.2628 2.4600
C -1.6628 -2.1775 1.8266
H 2.1519 0.1202 0.3800
C 1.8733 1.5955 -1.1715
C 0.1139 0.2383 -0.2391
H 4.0357 1.2804 -0.3616
H -2.6673 -2.5615 1.9585
C 1.4577 0.6129 -0.2861
C 0.9479 2.2143 -2.0180
O -0.1801 -0.7329 0.6655
H 1.2698 2.9808 -2.7087
S 3.5531 2.1186 -1.2832
H -1.8580 0.5661 -1.0578

Rotational constants (GHz): 2.163, 0.454, 0.376